Enthalpies of isomers (computed, gas phase, 298.15 K)

**C9H12O2 (±0.009 eV)**

| isomer | relative enthalpy (eV) |
| --- | --- |
| C#C[C@H]1CCCC[C@@H]1C(=O)O | 0.000 |
| C#C[C@H]1CCCC[C@H]1C(=O)O | 0.004 |

**C12H20N4OS2 (±0.013 eV)**

| isomer | relative enthalpy (eV) |
| --- | --- |
| CS[C@]1(NC(=O)c2cc[nH]c2)CNCSC[C@H]1CN | 0.000 |
| CS[C@]1(NC(=O)c2cc[nH]c2)CNCSC[C@@H]1CN | 0.093 |

**C11H7N3O (±0.03 eV)**

| isomer | relative enthalpy (eV) |
| --- | --- |
| N#Cc1ccc([C@H]2NC(=O)[C@@H]2C#N)cc1 | 1.141 |
| N#Cc1ccc(-c2nccc(O)n2)cc1 | 0.000 |
| N#Cc1ccc(CC(O)(C#N)C#N)cc1 | 1.546 |